Calculated enthalpies of homolysis (gas phase, 298.15 K, ±0.5 kcal/mol)

CN1CCC(C(=O)O)C1:

| bond | radicals formed | enthalpy of homolysis (kcal/mol) |
| --- | --- | --- |
| C-N | [CH3] (methyl radical) + O=C(O)C1CC[N]C1 | 78.5 |
| C-H | CN1CC[C](C(=O)O)C1 + [H] (hydrogen atom) | 90.5 |
| C-H | CN1[CH]C(C(=O)O)CC1 + [H] (hydrogen atom) | 90.9 |
| C-C | CN1C[CH]CC1 + O=[C]O | 91.3 |
| C-H | CN1[CH]CC(C(=O)O)C1 + [H] (hydrogen atom) | 92.5 |
| C-H | [CH2]N1CCC(C(=O)O)C1 + [H] (hydrogen atom) | 94.1 |
| C-H | CN1C[CH]C(C(=O)O)C1 + [H] (hydrogen atom) | 97.9 |
| O-H | CN1CCC(C([O])=O)C1 + [H] (hydrogen atom) | 109.6 |
| C-O | CN1CCC([C]=O)C1 + [OH] (hydroxyl radical) | 109.9 |

CN1CCC(C(N)=O)C1:

| bond | radicals formed | enthalpy of homolysis (kcal/mol) |
| --- | --- | --- |
| C-N | [CH3] (methyl radical) + NC(=O)C1CC[N]C1 | 79.6 |
| C-C | CN1C[CH]CC1 + N[C]=O | 87.2 |
| C-H | CN1[CH]C(C(N)=O)CC1 + [H] (hydrogen atom) | 92.4 |
| C-H | CN1CC[C](C(N)=O)C1 + [H] (hydrogen atom) | 92.9 |
| C-H | CN1[CH]CC(C(N)=O)C1 + [H] (hydrogen atom) | 93.7 |
| C-H | [CH2]N1CCC(C(N)=O)C1 + [H] (hydrogen atom) | 94.1 |
| C-H | CN1C[CH]C(C(N)=O)C1 + [H] (hydrogen atom) | 97.7 |
| C-N | CN1CCC([C]=O)C1 + [NH2] (amino radical) | 100.6 |
| N-H | CN1CCC(C([NH])=O)C1 + [H] (hydrogen atom) | 114.1 |

CN1CCC(C=O)C1:

| bond | radicals formed | enthalpy of homolysis (kcal/mol) |
| --- | --- | --- |
| C-N | [CH3] (methyl radical) + O=CC1CC[N]C1 | 77.8 |
| C-C | CN1C[CH]CC1 + [CH]=O (formyl radical) | 81.4 |
| C-H | CN1CC[C](C=O)C1 + [H] (hydrogen atom) | 86.9 |
| C-H | CN1CCC([C]=O)C1 + [H] (hydrogen atom) | 89.2 |
| C-H | CN1[CH]C(C=O)CC1 + [H] (hydrogen atom) | 89.7 |
| C-H | CN1[CH]CC(C=O)C1 + [H] (hydrogen atom) | 91.4 |
| C-H | [CH2]N1CCC(C=O)C1 + [H] (hydrogen atom) | 93.3 |
| C-H | CN1C[CH]C(C=O)C1 + [H] (hydrogen atom) | 97.6 |

CN1CCC(CN)C1:

| bond | radicals formed | enthalpy of homolysis (kcal/mol) |
| --- | --- | --- |
| C-N | [CH3] (methyl radical) + NCC1CC[N]C1 | 77.6 |
| C-C | CN1C[CH]CC1 + [CH2]N | 80.1 |
| C-N | [CH2]C1CCN(C)C1 + [NH2] (amino radical) | 85.9 |
| C-H | CN1CCC([CH]N)C1 + [H] (hydrogen atom) | 90.5 |
| C-H | CN1[CH]C(CN)CC1 + [H] (hydrogen atom) | 90.7 |
| C-H | CN1[CH]CC(CN)C1 + [H] (hydrogen atom) | 90.8 |
| C-H | [CH2]N1CCC(CN)C1 + [H] (hydrogen atom) | 92.5 |
| C-H | CN1CC[C](CN)C1 + [H] (hydrogen atom) | 96.6 |
| C-H | CN1C[CH]C(CN)C1 + [H] (hydrogen atom) | 98.0 |
| N-H | CN1CCC(C[NH])C1 + [H] (hydrogen atom) | 99.3 |